A relaxed molecule: computed positions (Å); atoms in the order of the SMILES, hydrogens last

CC#CC[C@@H](N)C(F)(F)F:

Triple bond: C2#C3

Angles: C1–C2–C3 179°, C2–C3–C4 178°, C3–C4–C5 111°, C4–C5–N6 110°, C4–C5–C7 110°, N6–C5–C7 109°, C5–C7–F8 111°, C5–C7–F9 111°, C5–C7–F10 113°, F8–C7–F9 107°, F8–C7–F10 107°, F9–C7–F10 108°

C5 [C@@H]: H16, N6, C7 clockwise seen from C4

18
CC#CC[C@@H](N)C(F)(F)F
C 0.545 0.520 -3.535
C 0.514 0.597 -2.077
C 0.496 0.686 -0.874
C 0.449 0.754 0.585
C -0.514 -0.290 1.148
N -0.019 -1.621 0.857
C -0.627 -0.134 2.652
F -1.201 1.036 2.963
F -1.394 -1.101 3.173
F 0.550 -0.177 3.274
H -0.015 -0.344 -3.887
H 0.104 1.412 -3.974
H 1.569 0.433 -3.895
H 1.441 0.568 0.997
H 0.135 1.749 0.901
H -1.518 -0.089 0.761
H 0.208 -1.682 -0.126
H -0.720 -2.320 1.058